Calculated bond lengths and angles (gas phase, atoms numbered as in the SMILES, hydrogens last):

COCC[SiH2]OC

bond: length (Å)
- C1-O2: 1.408
- O2-C3: 1.415
- C3-C4: 1.514
- C4-Si5: 1.874
- Si5-O6: 1.631
- O6-C7: 1.416

angle: value (degrees)
- C1-O2-C3: 112.0
- O2-C3-C4: 107.6
- C3-C4-Si5: 112.6
- C4-Si5-O6: 115.1
- Si5-O6-C7: 125.4

COCC[SiH2]c1ccncc1

bond: length (Å)
- C1-O2: 1.409
- O2-C3: 1.415
- C3-C4: 1.516
- C4-Si5: 1.879
- Si5-C6: 1.872
- C6:C7: 1.398
- C7:C8: 1.390
- C8:N9: 1.336
- N9:C10: 1.335
- C10:C11: 1.391
- C11:C6: 1.397

angle: value (degrees)
- C1-O2-C3: 111.7
- O2-C3-C4: 107.7
- C3-C4-Si5: 111.6
- C4-Si5-C6: 109.5
- Si5-C6-C7: 122.0
- Si5-C6-C11: 121.6
- C7-C6-C11: 116.4
- C6-C7-C8: 119.7
- C7-C8-N9: 123.8
- C8-N9-C10: 116.7
- N9-C10-C11: 123.7
- C10-C11-C6: 119.8